Geometry and vibrations, calculated (gas phase, Å, at the energy minimum):

ONc1ncc2c(NO)scc2n1, C6H6N4O2S:

Frequencies (harmonic, cm-1): 50, 77, 143, 152, 192, 212, 256, 299, 331, 364, 400, 444, 457, 478, 513, 533, 554, 620, 633, 669, 715, 726, 798, 836, 844, 874, 949, 974, 1005, 1069, 1084, 1206, 1219, 1298, 1310, 1368, 1383, 1412, 1471, 1472, 1500, 1558, 1568, 1592, 1650, 3153, 3266, 3502, 3568, 3591, 3818
Zero-point energy: 83.1 kcal/mol
Entropy at 298.15 K (vibrations below 60 cm^-1 counted as 60): 439.1 J/(mol K)
Rotational constants (GHz): 1.918, 0.409, 0.338

19
ONc1ncc2c(NO)scc2n1 C6H6N4O2S
H 0.2824 1.2300 3.5129
N 1.9137 0.5962 2.8616
H 2.0086 -0.4789 -1.3305
C 1.2056 0.3902 1.7060
O 1.1832 1.2145 3.8868
O -1.6088 -1.1903 -3.7069
N -0.0925 0.5004 1.7623
N -0.4663 -0.8741 -2.9241
N 2.0126 0.0580 0.6339
S -2.4950 -0.2438 -1.2141
H -2.8849 0.5190 1.0765
H -1.5684 -0.5462 -4.4188
H 0.0774 -1.7285 -2.8893
C -2.1098 0.2311 0.3887
H 2.7924 1.0736 2.7260
C -0.8617 -0.4872 -1.6337
C 1.3929 -0.2345 -0.4716
C -0.7555 0.1873 0.6010
C -0.0257 -0.2170 -0.5665

C=C[C@@H](N=C=O)[C@@H]1CO1, C6H7NO2:

Frequencies (harmonic, cm-1): 58, 76, 107, 126, 222, 286, 304, 415, 549, 577, 599, 624, 698, 823, 873, 903, 956, 988, 1006, 1016, 1034, 1103, 1150, 1163, 1182, 1277, 1314, 1326, 1359, 1435, 1447, 1465, 1534, 1699, 2310, 3017, 3127, 3134, 3157, 3168, 3226, 3256
Zero-point energy: 77.3 kcal/mol
Entropy at 298.15 K (vibrations below 60 cm^-1 counted as 60): 391.0 J/(mol K)
Rotational constants (GHz): 2.179, 1.469, 0.994

16
C=C[C@@H](N=C=O)[C@@H]1CO1 C6H7NO2
H 0.6675 1.4537 0.9598
H -1.8779 1.0826 -1.4229
H 2.1760 -0.3016 0.0601
O -1.9763 -0.5763 2.7655
O 1.0324 -1.3497 1.4981
C 0.1913 1.2285 -1.0950
C 1.1541 -0.5163 0.3554
C 0.2348 0.6898 0.3057
H -0.4029 -2.0423 0.0839
H -0.8678 1.7423 -2.8311
C -0.9129 1.3564 -1.8240
N -1.0876 0.3710 0.7822
C 0.6581 -1.8785 0.2130
C -1.4595 -0.1251 1.8218
H 1.3173 -2.6466 -0.1673
H 1.1535 1.5122 -1.5051

C[C@@H](c1ncncn1)c1sccc1[N+](=O)[O-], C9H8N4O2S:

Frequencies (harmonic, cm-1): 30, 44, 66, 89, 144, 163, 176, 207, 237, 259, 285, 318, 351, 407, 423, 476, 531, 540, 612, 625, 651, 702, 719, 739, 789, 791, 826, 844, 863, 915, 947, 977, 1010, 1030, 1044, 1064, 1096, 1118, 1155, 1180, 1187, 1214, 1281, 1292, 1339, 1368, 1384, 1412, 1422, 1425, 1467, 1494, 1499, 1515, 1560, 1589, 1597, 1611, 3008, 3059, 3142, 3160, 3190, 3193, 3249, 3265
Zero-point energy: 107.7 kcal/mol
Entropy at 298.15 K (vibrations below 60 cm^-1 counted as 60): 488.1 J/(mol K)
Rotational constants (GHz): 0.816, 0.388, 0.341

24
C[C@@H](c1ncncn1)c1sccc1[N+](=O)[O-] C9H8N4O2S
C 0.2492 0.3939 -1.3431
C -0.2517 -2.7791 2.3094
H -0.2319 -3.7098 2.8494
C 2.4563 0.6236 -1.6695
O 0.7591 1.0913 3.0707
N 1.4771 -0.0765 -1.1074
C 0.1200 -1.5465 2.7471
N 0.2973 0.8112 1.9736
S -0.7943 -2.7293 0.6859
C -2.1966 0.4439 -0.6402
N -0.0277 1.4475 -2.1086
H -1.0997 -1.1841 -1.4720
N 2.3092 1.7096 -2.4270
H -2.0530 1.2857 0.0317
O 0.1165 1.6193 1.0683
H 0.5025 -1.3192 3.7275
H 0.8561 2.9278 -3.2349
C -0.9122 -0.3759 -0.7554
C -0.0569 -0.5678 1.7337
C 1.0400 2.0612 -2.6139
C -0.5481 -1.0445 0.5416
H -2.4830 0.8279 -1.6151
H 3.4670 0.2784 -1.4960
H -2.9949 -0.1886 -0.2557

COC(=O)CC(=O)C(=O)O, C5H6O5:

Frequencies (harmonic, cm-1): 26, 68, 76, 132, 150, 170, 253, 279, 371, 387, 433, 528, 588, 654, 672, 700, 784, 820, 922, 961, 1038, 1125, 1186, 1209, 1218, 1246, 1284, 1369, 1420, 1448, 1482, 1498, 1508, 1780, 1795, 1844, 3072, 3086, 3148, 3157, 3190, 3684
Zero-point energy: 72.6 kcal/mol
Entropy at 298.15 K (vibrations below 60 cm^-1 counted as 60): 420.7 J/(mol K)
Rotational constants (GHz): 2.709, 0.814, 0.728

16
COC(=O)CC(=O)C(=O)O C5H6O5
C -0.4272 0.6328 -0.1307
H 0.9566 0.8092 -1.7466
C 1.7166 -0.5369 -0.2913
H 0.0972 -0.7461 -1.6741
H -3.5174 1.4124 -0.4467
O -0.1619 0.9526 0.9997
C 0.5776 0.0331 -1.0851
O 2.3990 -2.1200 1.3687
H 3.1469 -1.5419 1.1488
O 2.8569 -0.1399 -0.3320
O -1.6193 0.7847 -0.7041
C 1.3759 -1.7241 0.6197
H -2.7689 0.7217 1.0216
C -2.6182 1.3579 0.1542
O 0.2952 -2.2420 0.6169
H -2.3089 2.3466 0.4810

CCOC(=N)CO, C4H9NO2:

Frequencies (harmonic, cm-1): 68, 107, 141, 164, 258, 290, 314, 371, 455, 556, 691, 814, 895, 908, 938, 999, 1058, 1122, 1135, 1149, 1189, 1213, 1302, 1340, 1391, 1399, 1425, 1464, 1494, 1495, 1507, 1529, 1722, 3052, 3053, 3066, 3108, 3114, 3133, 3141, 3500, 3849
Zero-point energy: 85.7 kcal/mol
Entropy at 298.15 K (vibrations below 60 cm^-1 counted as 60): 371.4 J/(mol K)
Rotational constants (GHz): 7.831, 1.275, 1.124

16
CCOC(=N)CO C4H9NO2
C -0.2235 -0.6585 1.3810
O -0.3315 0.2319 0.2607
C 0.5388 0.0178 -0.7374
H -1.2211 -0.8864 3.2566
H -1.1163 0.7859 2.6961
C 0.3484 1.0598 -1.8146
H 0.7846 -0.5881 1.7868
H -0.7140 1.1220 -2.0568
H 0.7288 0.1188 -3.4662
O 1.1430 0.8136 -2.9517
H 0.6499 2.0270 -1.4167
C -1.2724 -0.2432 2.3797
H 1.9400 -0.8679 -1.5726
H -0.3670 -1.6799 1.0318
N 1.3805 -0.9274 -0.7258
H -2.2680 -0.3255 1.9491

COCCC(=O)O/N=C\CCO, C7H13NO4:

Frequencies (harmonic, cm-1): 27, 34, 70, 104, 117, 134, 149, 174, 228, 242, 274, 299, 317, 376, 429, 555, 566, 603, 615, 638, 649, 852, 856, 891, 905, 914, 957, 999, 1020, 1039, 1099, 1108, 1125, 1160, 1187, 1216, 1222, 1239, 1269, 1274, 1297, 1334, 1365, 1379, 1401, 1431, 1446, 1457, 1482, 1487, 1502, 1512, 1520, 1528, 1697, 1840, 2998, 3000, 3007, 3045, 3060, 3065, 3066, 3083, 3120, 3128, 3144, 3169, 3699
Zero-point energy: 130.4 kcal/mol
Entropy at 298.15 K (vibrations below 60 cm^-1 counted as 60): 477.9 J/(mol K)
Rotational constants (GHz): 1.002, 0.884, 0.555

25
COCCC(=O)O/N=C\CCO C7H13NO4
H 1.2150 1.8414 -1.9904
O -0.9452 -0.8717 0.9248
H 0.0748 3.1433 -1.5767
H -0.9245 1.6339 0.8840
H 1.2193 -0.1149 1.2968
H 2.8968 -0.2810 -0.4755
C 2.2170 -1.1266 -0.3235
H -1.8373 2.5538 -0.3249
C -1.4205 1.5692 -0.0893
N -0.5203 -2.1779 1.3068
H 2.7906 -2.0400 -0.4803
C 0.5156 2.2015 -1.2414
C 1.7048 -1.0724 1.1192
O -0.4796 1.2093 -1.0847
H 0.5804 -0.4095 -1.1178
O -2.7782 -1.8386 -0.0074
H 1.0461 2.3755 -0.3000
C -2.5357 0.5489 -0.0659
H -3.0419 0.5127 -1.0282
C 0.7512 -2.1871 1.4059
H 2.5589 -1.1513 1.7933
O 1.1888 -1.1428 -1.2815
H -3.2759 0.8496 0.6782
C -2.1348 -0.8718 0.2662
H 1.1347 -3.1535 1.7125